**Electron affinities of radicals, calculated (gas phase, 298.15 K, from a machine-learned potential, ±2 kJ/mol)**

radical: anion, electron affinity (kJ/mol)
CN(C)CC=CC(=O)[CH]C1CC1: CN(C)CC=CC(=O)[CH-]C1CC1, 181